# Conformers, computed (gas phase, atoms numbered as in the SMILES, hydrogens last, ±0.4 kJ/mol)

## Cc1ccc(COC[N+](=O)[O-])cc1

conformer	shape	ΔE (kJ/mol)
1	C4-C5-C6-O7 -109°; C5-C6-O7-C8 51°; C6-O7-C8-N9 74°; O7-C8-N9-O10 180°	0.0
2	C4-C5-C6-O7 -105°; C5-C6-O7-C8 -172°; C6-O7-C8-N9 79°; O7-C8-N9-O10 3°	3.8
3	C4-C5-C6-O7 77°; C5-C6-O7-C8 64°; C6-O7-C8-N9 -89°; O7-C8-N9-O10 -22°	7.0
4	C4-C5-C6-O7 -77°; C5-C6-O7-C8 172°; C6-O7-C8-N9 76°; O7-C8-N9-O10 -89°	13.9
5	C4-C5-C6-O7 -127°; C5-C6-O7-C8 65°; C6-O7-C8-N9 174°; O7-C8-N9-O10 -89°	22.8

## C[C@H](Cl)[C@H]1C[C@H](Cl)[C@H](NN)[C@@H](B(O)O)SCN1

conformer	shape	ΔE (kJ/mol)
1	C1-C2-C4-C5 -69°; C6-C8-N9-N10 132°; C8-N9-N10-H28 -78°; C8-C11-B12-O13 179°; C11-B12-O13-H31 178°	0.0
2	C1-C2-C4-C5 -66°; C6-C8-N9-N10 166°; C8-N9-N10-H28 -87°; C8-C11-B12-O13 -19°; C11-B12-O13-H31 -177°	1.5
3	C1-C2-C4-C5 -69°; C6-C8-N9-N10 174°; C8-N9-N10-H28 -85°; C8-C11-B12-O13 -137°; C11-B12-O13-H31 -173°	7.8
4	C1-C2-C4-C5 63°; C6-C8-N9-N10 57°; C8-N9-N10-H28 147°; C8-C11-B12-O13 -16°; C11-B12-O13-H31 2°	13.7
5	C1-C2-C4-C5 -71°; C6-C8-N9-N10 -54°; C8-N9-N10-H28 91°; C8-C11-B12-O13 56°; C11-B12-O13-H31 179°	15.8